Conformers, computed (isolated molecules, atoms numbered as in the SMILES, hydrogens last, ±0.004 eV)

CSCN(C=O)CCN:

| conformer | shape | ΔE (eV) |
| --- | --- | --- |
| 1 | C1-S2-C3-N4 63°; S2-C3-N4-C5 -110°; C3-N4-C5-O6 -180°; C3-N4-C7-C8 94°; N4-C7-C8-N9 -65° | 0.000 |
| 2 | C1-S2-C3-N4 -66°; S2-C3-N4-C5 105°; C3-N4-C5-O6 2°; C3-N4-C7-C8 -81°; N4-C7-C8-N9 176° | 0.047 |
| 3 | C1-S2-C3-N4 -63°; S2-C3-N4-C5 108°; C3-N4-C5-O6 -179°; C3-N4-C7-C8 -90°; N4-C7-C8-N9 180° | 0.054 |
| 4 | C1-S2-C3-N4 -66°; S2-C3-N4-C5 106°; C3-N4-C5-O6 2°; C3-N4-C7-C8 -80°; N4-C7-C8-N9 176° | 0.055 |
| 5 | C1-S2-C3-N4 -63°; S2-C3-N4-C5 113°; C3-N4-C5-O6 -180°; C3-N4-C7-C8 102°; N4-C7-C8-N9 177° | 0.056 |

NS(=O)(=O)[C@@H]1CCC[C@@H]2CCS[C@]21CCCc1ccccc1:

| conformer | shape | ΔE (eV) |
| --- | --- | --- |
| 1 | H23-N1-S2-O3 -126°; N1-S2-C5-C6 -66°; S12-C13-C14-C15 33°; C13-C14-C15-C16 160°; C14-C15-C16-C17 -179°; S2 on C5 equatorial; C10 on C9 equatorial; S12 on C13 equatorial; C14 on C13 axial | 0.000 |
| 2 | H23-N1-S2-O3 139°; N1-S2-C5-C6 172°; S12-C13-C14-C15 43°; C13-C14-C15-C16 -175°; C14-C15-C16-C17 -57°; S2 on C5 equatorial; C10 on C9 equatorial; S12 on C13 equatorial; C14 on C13 axial | 0.015 |
| 3 | H23-N1-S2-O3 136°; N1-S2-C5-C6 -73°; S12-C13-C14-C15 -63°; C13-C14-C15-C16 167°; C14-C15-C16-C17 177°; S2 on C5 equatorial; C10 on C9 equatorial; S12 on C13 equatorial; C14 on C13 axial | 0.030 |
| 4 | H23-N1-S2-O3 119°; N1-S2-C5-C6 169°; S12-C13-C14-C15 -61°; C13-C14-C15-C16 166°; C14-C15-C16-C17 180°; S2 on C5 equatorial; C10 on C9 equatorial; S12 on C13 equatorial; C14 on C13 axial | 0.048 |
| 5 | H23-N1-S2-O3 127°; N1-S2-C5-C6 47°; S12-C13-C14-C15 -62°; C13-C14-C15-C16 165°; C14-C15-C16-C17 180°; S2 on C5 equatorial; C10 on C9 equatorial; S12 on C13 equatorial; C14 on C13 axial | 0.072 |

NS(=O)(=O)[C@@H]1CCC[C@H]2CCS[C@@]21CCCc1ccccc1:

| conformer | shape | ΔE (eV) |
| --- | --- | --- |
| 1 | H23-N1-S2-O3 156°; N1-S2-C5-C6 -159°; S12-C13-C14-C15 -70°; C13-C14-C15-C16 171°; C14-C15-C16-C17 60°; S2 on C5 axial; C10 on C9 equatorial; S12 on C13 equatorial; C14 on C13 axial | 0.000 |
| 2 | H23-N1-S2-O3 -177°; N1-S2-C5-C6 -163°; S12-C13-C14-C15 -82°; C13-C14-C15-C16 67°; C14-C15-C16-C17 -91°; S2 on C5 axial; C10 on C9 equatorial; S12 on C13 equatorial; C14 on C13 axial | 0.016 |
| 3 | H23-N1-S2-O3 155°; N1-S2-C5-C6 -160°; S12-C13-C14-C15 -70°; C13-C14-C15-C16 167°; C14-C15-C16-C17 177°; S2 on C5 axial; C10 on C9 equatorial; S12 on C13 equatorial; C14 on C13 axial | 0.035 |
| 4 | H23-N1-S2-O3 -103°; N1-S2-C5-C6 -159°; S12-C13-C14-C15 -82°; C13-C14-C15-C16 58°; C14-C15-C16-C17 178°; S2 on C5 axial; C10 on C9 equatorial; S12 on C13 equatorial; C14 on C13 axial | 0.097 |
| 5 | H23-N1-S2-O3 24°; N1-S2-C5-C6 -159°; S12-C13-C14-C15 -39°; C13-C14-C15-C16 -57°; C14-C15-C16-C17 -176°; S2 on C5 axial; C10 on C9 equatorial; S12 on C13 equatorial; C14 on C13 axial | 0.127 |

Cc1cc(C(=O)N[C@@H]2CCCOC2)cc(C(C)(C)C)n1:

| conformer | shape | ΔE (eV) |
| --- | --- | --- |
| 1 | C3-C4-C5-O6 19°; C4-C5-N7-C8 176°; C5-N7-C8-C9 -77°; C14-C15-C16-C17 -2°; N7 on C8 axial | 0.000 |
| 2 | C3-C4-C5-O6 159°; C4-C5-N7-C8 176°; C5-N7-C8-C9 -80°; C14-C15-C16-C17 -59°; N7 on C8 axial | 0.045 |
| 3 | C3-C4-C5-O6 -23°; C4-C5-N7-C8 -177°; C5-N7-C8-C9 -158°; C14-C15-C16-C17 1°; N7 on C8 equatorial | 0.069 |
| 4 | C3-C4-C5-O6 21°; C4-C5-N7-C8 175°; C5-N7-C8-C9 -90°; C14-C15-C16-C17 118°; N7 on C8 equatorial | 0.087 |
| 5 | C3-C4-C5-O6 155°; C4-C5-N7-C8 179°; C5-N7-C8-C9 -84°; C14-C15-C16-C17 1°; N7 on C8 equatorial | 0.112 |

CS[C@@]1(C(N)=O)CCS[C@@H](CNc2ncsn2)C1:

| conformer | shape | ΔE (eV) |
| --- | --- | --- |
| 1 | C1-S2-C3-C4 58°; S2-C3-C4-N5 59°; C3-C4-N5-H22 -171°; S9-C10-C11-N12 66°; C10-C11-N12-C13 92°; S2 on C3 equatorial; C4 on C3 axial; C11 on C10 equatorial | 0.000 |
| 2 | C1-S2-C3-C4 51°; S2-C3-C4-N5 65°; C3-C4-N5-H22 -170°; S9-C10-C11-N12 175°; C10-C11-N12-C13 53°; S2 on C3 equatorial; C4 on C3 axial; C11 on C10 equatorial | 0.058 |
| 3 | C1-S2-C3-C4 67°; S2-C3-C4-N5 42°; C3-C4-N5-H22 -20°; S9-C10-C11-N12 65°; C10-C11-N12-C13 90° | 0.100 |
| 4 | C1-S2-C3-C4 172°; S2-C3-C4-N5 -60°; C3-C4-N5-H22 172°; S9-C10-C11-N12 64°; C10-C11-N12-C13 169°; S2 on C3 equatorial; C4 on C3 axial; C11 on C10 equatorial | 0.180 |
| 5 | C1-S2-C3-C4 178°; S2-C3-C4-N5 60°; C3-C4-N5-H22 -20°; S9-C10-C11-N12 -64°; C10-C11-N12-C13 -180°; S2 on C3 equatorial; C4 on C3 axial; C11 on C10 equatorial | 0.198 |

O/N=C(/C[C@@H](F)c1conn1)c1ncccn1:

| conformer | shape | ΔE (eV) |
| --- | --- | --- |
| 1 | H18-O1-N2-C3 2°; N2-C3-C4-C5 111°; C3-C4-C5-F6 -169°; C4-C5-C7-C8 -97°; N2-C3-C12-N13 179°; hydrogen bond O1-H···N17 1.72 Å | 0.000 |
| 2 | H18-O1-N2-C3 -1°; N2-C3-C4-C5 -110°; C3-C4-C5-F6 60°; C4-C5-C7-C8 -117°; N2-C3-C12-N13 2°; hydrogen bond O1-H···N13 1.72 Å | 0.026 |
| 3 | H18-O1-N2-C3 4°; N2-C3-C4-C5 96°; C3-C4-C5-F6 -62°; C4-C5-C7-C8 -96°; N2-C3-C12-N13 172°; hydrogen bond O1-H···N17 1.72 Å | 0.029 |
| 4 | H18-O1-N2-C3 3°; N2-C3-C4-C5 86°; C3-C4-C5-F6 59°; C4-C5-C7-C8 -116°; N2-C3-C12-N13 -5°; hydrogen bond O1-H···N13 1.72 Å | 0.055 |